**Electron affinities of radicals (computed, isolated molecules, 298.15 K, ±0.5 kcal/mol)**

| radical | anion | electron affinity (kcal/mol) |
| --- | --- | --- |
| CC(C)C(Br)C[O] | CC(C)C(Br)C[O-] | 55.8 |
| [CH2]C(=O)CC(=O)C(O)C=O | [CH2-]C(=O)CC(=O)C(O)C=O | 68.6 |
| CC(=O)[CH]C(=O)C(O)C=O | CC(=O)[CH-]C(=O)C(O)C=O | 77.6 |
| CC(=O)CC(=O)[C](O)C=O | CC(=O)CC(=O)[C-](O)C=O | 60.5 |
| CC(=O)CC(=O)C([O])C=O | CC(=O)CC(=O)C([O-])C=O | 71.3 |
| [CH2]S(=O)(=O)c1cnc(C(N)=O)cn1 | [CH2-]S(=O)(=O)c1cnc(C(N)=O)cn1 | 65.5 |
| CS(=O)(=O)c1cnc(C([NH])=O)cn1 | CS(=O)(=O)c1cnc(C([NH-])=O)cn1 | 83.6 |